# Computed bond dissociation enthalpies of C#Cc1cnccc1OC(C)=O (isolated molecules, 298.15 K, from a machine-learned potential, ±2 kJ/mol)

| bond | radicals formed | bond dissociation enthalpy (kJ/mol) |
| --- | --- | --- |
| C-C | [C]#C + CC(=O)Oc1[c]cncc1 | 586.9 |
| C-H | [C]#Cc1cnccc1OC(C)=O + hydrogen atom, [H] | 548.5 |
| C-H | C#Cc1cnc[c]c1OC(C)=O + hydrogen atom, [H] | 482.7 |
| C-H | C#Cc1[c]nccc1OC(C)=O + hydrogen atom, [H] | 454.3 |
| C-H | C#Cc1cn[c]cc1OC(C)=O + hydrogen atom, [H] | 452.2 |
| C-O | C#Cc1[c]ccnc1 + CC([O])=O | 421.3 |
| C-H | C#Cc1cnccc1OC([CH2])=O + hydrogen atom, [H] | 413.4 |
| C-C | C#Cc1cnccc1O[C]=O + methyl radical, [CH3] | 395.2 |
| C-O | C#Cc1cnccc1[O] + acetyl radical, C[C]=O | 335.3 |